Computed enthalpies of homolysis (isolated molecules, 298.15 K, machine-learned potential, ±2 kJ/mol)

C=CC(OC)OC=CC(F)F:

bond: radicals formed; enthalpy of homolysis (kJ/mol)
- C-O: C=C[CH]OC + [O]C=CC(F)F; 232.8
- C-O: C=C[CH]OC=CC(F)F + C[O] (methoxy radical); 318.5
- C-O: C=CC([O])OC=CC(F)F + [CH3] (methyl radical); 357.5
- C-H: C=C[C](OC)OC=CC(F)F + [H] (hydrogen atom); 360.5
- C-H: C=CC(OC)OC=C[C](F)F + [H] (hydrogen atom); 388.2
- C-H: [CH2]OC(C=C)OC=CC(F)F + [H] (hydrogen atom); 414.1
- C-C: [CH]=C (vinyl radical) + CO[CH]OC=CC(F)F; 421.0
- C-O: C=CC([O])OC + [CH]=CC(F)F; 424.9
- C-F: C=CC(OC)OC=C[CH]F + [F] (fluorine atom); 444.9
- C-C: [CH]=COC(C=C)OC + F[CH]F; 455.3
- C-H: C=CC(OC)O[C]=CC(F)F + [H] (hydrogen atom); 460.3
- C-H: C=[C]C(OC)OC=CC(F)F + [H] (hydrogen atom); 466.2
- C-H: [CH]=CC(OC)OC=CC(F)F + [H] (hydrogen atom); 468.6
- C-H: C=CC(OC)OC=[C]C(F)F + [H] (hydrogen atom); 482.8

C=CC(OC)OC=Cc1ccc(C(F)(F)F)cc1:

- C-O: C=C[CH]OC + [O]C=Cc1ccc(C(F)(F)F)cc1; 196.8
- C-O: C=C[CH]OC=Cc1ccc(C(F)(F)F)cc1 + C[O] (methoxy radical); 319.9
- C-O: C=CC([O])OC=Cc1ccc(C(F)(F)F)cc1 + [CH3] (methyl radical); 357.2
- C-H: C=C[C](OC)OC=Cc1ccc(C(F)(F)F)cc1 + [H] (hydrogen atom); 358.2
- C-H: [CH2]OC(C=C)OC=Cc1ccc(C(F)(F)F)cc1 + [H] (hydrogen atom); 410.9
- C-C: [CH]=C (vinyl radical) + CO[CH]OC=Cc1ccc(C(F)(F)F)cc1; 420.4
- C-O: C=CC([O])OC + [CH]=Cc1ccc(C(F)(F)F)cc1; 422.3
- C-H: C=CC(OC)OC=[C]c1ccc(C(F)(F)F)cc1 + [H] (hydrogen atom); 448.0
- C-H: C=CC(OC)O[C]=Cc1ccc(C(F)(F)F)cc1 + [H] (hydrogen atom); 462.7
- C-H: C=[C]C(OC)OC=Cc1ccc(C(F)(F)F)cc1 + [H] (hydrogen atom); 464.0
- C-C: C=CC(OC)OC=Cc1cc[c]cc1 + F[C](F)F; 466.7
- C-H: [CH]=CC(OC)OC=Cc1ccc(C(F)(F)F)cc1 + [H] (hydrogen atom); 468.3
- C-H: C=CC(OC)OC=Cc1[c]cc(C(F)(F)F)cc1 + [H] (hydrogen atom); 472.6
- C-H: C=CC(OC)OC=Cc1c[c]c(C(F)(F)F)cc1 + [H] (hydrogen atom); 475.5
- C-F: C=CC(OC)OC=Cc1ccc([C](F)F)cc1 + [F] (fluorine atom); 497.2
- C-C: [CH]=COC(C=C)OC + FC(F)(F)c1cc[c]cc1; 505.4

C=CC(OC=CB(O)O)C(=C)C:

- C-O: C=C[CH]C(=C)C + [O]C=CB(O)O; 171.6
- C-H: C=C[C](OC=CB(O)O)C(=C)C + [H] (hydrogen atom); 323.9
- C-C: C=C[CH]OC=CB(O)O + C=[C]C; 349.9
- C-C: [CH]=C (vinyl radical) + C=C(C)[CH]OC=CB(O)O; 355.1
- C-H: [CH2]C(=C)C(C=C)OC=CB(O)O + [H] (hydrogen atom); 373.1
- C-C: C=[C]C(C=C)OC=CB(O)O + [CH3] (methyl radical); 429.0
- C-O: C=CC([O])C(=C)C + [CH]=CB(O)O; 434.0
- C-H: C=CC(O[C]=CB(O)O)C(=C)C + [H] (hydrogen atom); 450.8
- C-H: C=CC(OC=[C]B(O)O)C(=C)C + [H] (hydrogen atom); 454.5
- C-H: C=[C]C(OC=CB(O)O)C(=C)C + [H] (hydrogen atom); 458.8
- C-H: [CH]=CC(OC=CB(O)O)C(=C)C + [H] (hydrogen atom); 467.5
- C-H: [CH]=C(C)C(C=C)OC=CB(O)O + [H] (hydrogen atom); 469.7
- O-H: C=CC(OC=CB([O])O)C(=C)C + [H] (hydrogen atom); 488.2
- C-B: [CH]=COC(C=C)C(=C)C + O[B]O; 506.9
- B-O: C=CC(OC=C[B]O)C(=C)C + [OH] (hydroxyl radical); 621.8

C=CC(OC=CB(O)O)[N+](=O)[O-]:

- C-N: C=C[CH]OC=CB(O)O + O=[N+][O-]; 188.9
- C-O: C=C[CH][N+](=O)[O-] + [O]C=CB(O)O; 199.2
- C-H: C=C[C](OC=CB(O)O)[N+](=O)[O-] + [H] (hydrogen atom); 355.5
- C-C: [CH]=C (vinyl radical) + O=[N+]([O-])[CH]OC=CB(O)O; 409.7
- C-O: C=CC([O])[N+](=O)[O-] + [CH]=CB(O)O; 430.6
- C-H: C=CC(OC=[C]B(O)O)[N+](=O)[O-] + [H] (hydrogen atom); 449.1
- C-H: C=CC(O[C]=CB(O)O)[N+](=O)[O-] + [H] (hydrogen atom); 454.7
- C-H: C=[C]C(OC=CB(O)O)[N+](=O)[O-] + [H] (hydrogen atom); 474.1
- C-H: [CH]=CC(OC=CB(O)O)[N+](=O)[O-] + [H] (hydrogen atom); 474.5
- O-H: C=CC(OC=CB([O])O)[N+](=O)[O-] + [H] (hydrogen atom); 491.1
- C-B: [CH]=COC(C=C)[N+](=O)[O-] + O[B]O; 511.1
- B-O: C=CC(OC=C[B]O)[N+](=O)[O-] + [OH] (hydroxyl radical); 621.7